## Bond dissociation enthalpies (computed, isolated molecules, 298.15 K, ±2 kJ/mol)

### CCN1CCNCC1

bond: radicals formed; bond dissociation enthalpy (kJ/mol)
C-H: [CH2]CN1CCNCC1 + [H] (hydrogen atom); 423
N-H: CCN1CC[N]CC1 + [H] (hydrogen atom); 398
C-H: CCN1C[CH]NCC1 + [H] (hydrogen atom); 389
C-H: CCN1[CH]CNCC1 + [H] (hydrogen atom); 388
C-H: C[CH]N1CCNCC1 + [H] (hydrogen atom); 386
C-C: [CH3] (methyl radical) + [CH2]N1CCNCC1; 341
C-N: [CH2]C (ethyl radical) + C1CNCC[N]1; 333

### N#Cc1ccc(C(=O)C=CCO)cc1

C-C: [C]#N + O=C(C=CCO)c1cc[c]cc1; 558
C-H: N#Cc1[c]cc(C(=O)C=CCO)cc1 + [H] (hydrogen atom); 479
C-H: N#Cc1c[c]c(C(=O)C=CCO)cc1 + [H] (hydrogen atom); 469
C-H: N#Cc1ccc(C(=O)C=[C]CO)cc1 + [H] (hydrogen atom); 449
C-H: N#Cc1ccc(C(=O)[C]=CCO)cc1 + [H] (hydrogen atom); 446
O-H: N#Cc1ccc(C(=O)C=CC[O])cc1 + [H] (hydrogen atom); 442
C-C: [CH]=CC(=O)c1ccc(C#N)cc1 + [CH2]O; 416
C-C: N#Cc1ccc([C]=O)cc1 + [CH]=CCO; 408
C-C: N#Cc1cc[c]cc1 + O=[C]C=CCO; 406
C-O: [CH2]C=CC(=O)c1ccc(C#N)cc1 + [OH] (hydroxyl radical); 319
C-H: N#Cc1ccc(C(=O)C=C[CH]O)cc1 + [H] (hydrogen atom); 280